Enthalpies of isomers (computed, gas phase, 298.15 K)

**C13H16O3S (±0.03 eV)**

| isomer | relative enthalpy (eV) |
| --- | --- |
| CS(=O)(=O)[C@@H]1C[C@@H](c2ccccc2)CCC1=O | 0.006 |
| C=CO[C@@H](/C=C/S(C)(=O)=O)c1ccc(C)cc1 | 1.749 |
| Cc1ccc([C@@H]2CC[C@H](S(C)(=O)=O)C2=O)cc1 | 0.000 |
| CS(=O)(=O)CC(=O)/C=C/CCc1ccccc1 | 0.719 |
| C=C[C@@H](Cc1ccccc1)OC(=O)C[S@@](C)=O | 1.022 |

**C9H16O (±0.009 eV)**

| isomer | relative enthalpy (eV) |
| --- | --- |
| C1COC[C@@H]2CCC[C@H]2C1 | 0.090 |
| C1COC[C@@H]2CCC[C@@H]2C1 | 0.000 |

**C19H36N2O2 (±0.014 eV)**

| isomer | relative enthalpy (eV) |
| --- | --- |
| CN([C@@H]1CCCC[C@@H]2CCNC[C@H]2C1)[C@H]1CCO[C@@H](CCO)C1 | 0.259 |
| CN([C@@H]1CCCC[C@H]2CCNC[C@@H]2C1)[C@H]1CCO[C@@H](CCO)C1 | 0.000 |
| CN([C@@H]1CCCC[C@@H]2CCNC[C@@H]2C1)[C@H]1CCO[C@H](CCO)C1 | 0.072 |

**C10H18N2O (±0.01 eV)**

| isomer | relative enthalpy (eV) |
| --- | --- |
| C1CC[C@@H]2[C@H]3CCN[C@@H]3O[C@@H]2NC1 | 0.657 |
| C1CC[C@@H]2[C@@H]3CCN[C@H]3O[C@H]2NC1 | 0.896 |
| C1CC[C@@H]2[C@@H]3CCN[C@@H]3O[C@@H]2NC1 | 0.000 |
| C1CC[C@@H]2[C@@H]3CCN[C@H]3O[C@@H]2NC1 | 0.696 |